# Conformers of CC(=O)N[C@H]1CCC(=O)[C@H](C(=O)O)C1, computed (gas phase, atoms numbered as in the SMILES, hydrogens last, ±0.1 kcal/mol)

| conformer | shape | energy above the lowest (kcal/mol) |
| --- | --- | --- |
| 1 | C1-C2-N4-C5 -177°; C2-N4-C5-C6 80°; C8-C10-C11-O12 -2°; C10-C11-O13-H25 -179° | 0.00 |
| 2 | C1-C2-N4-C5 180°; C2-N4-C5-C6 -63°; C8-C10-C11-O12 -54°; C10-C11-O13-H25 179° | 0.83 |
| 3 | C1-C2-N4-C5 -178°; C2-N4-C5-C6 -68°; C8-C10-C11-O12 -150°; C10-C11-O13-H25 -12°; hydrogen bond O13-H···O9 1.75 Å | 0.84 |
| 4 | C1-C2-N4-C5 -14°; C2-N4-C5-C6 152°; C8-C10-C11-O12 -135°; C10-C11-O13-H25 178° | 1.74 |
| 5 | C1-C2-N4-C5 172°; C2-N4-C5-C6 69°; C8-C10-C11-O12 -160°; C10-C11-O13-H25 -8°; hydrogen bond O13-H···O9 1.72 Å | 1.93 |